**Geometry of C#CCCNC(=O)[C@@H](N)Oc1ccccc1, C12H14N2O2 (computed, gas phase, Å, at the energy minimum)**

30
C#CCCNC(=O)[C@@H](N)Oc1ccccc1
O 2.3733 0.5446 2.0021
N 2.0252 -1.8896 0.5303
H 1.4506 3.1451 2.0179
H -1.7446 -2.5911 -4.6348
H -0.7053 0.5363 1.4116
C 1.2890 0.2671 1.5111
H 0.4198 3.9007 3.2257
C -2.2914 -1.9087 -2.6700
H 1.5033 -1.8704 -1.9293
C -1.3889 -2.2763 -3.6647
C 0.4341 3.1767 2.4102
H 1.6387 -2.4019 1.3153
H -1.9494 4.1826 -0.2731
C -1.8344 -1.4993 -1.4268
H 0.6813 -2.5384 -4.1545
H 0.7926 1.5242 3.7333
C -0.4905 3.5975 1.3602
H -0.9219 1.8042 3.3874
C 0.4476 -1.8435 -2.1470
O -0.1146 -1.0313 0.0851
C -0.0281 -2.2418 -3.3947
H -2.5204 -1.2036 -0.6459
H -3.3544 -1.9344 -2.8633
N 0.1182 0.7729 1.9356
H 2.9557 -1.5971 0.8083
C 1.2327 -0.6995 0.3234
C -0.4660 -1.4614 -1.1718
H 1.6427 -0.1559 -0.5338
C 0.0777 1.7934 2.9587
C -1.2725 3.8989 0.4937

Rotational constants (GHz): 0.843, 0.291, 0.236